Computed tautomers (isolated molecules, 298.15 K, ±0.4 kcal/mol)

tautomer A       tautomer B       ΔH (A to B) (kcal/mol)  ΔG (A to B) (kcal/mol)
COC(=O)CCCCO     COC(O)=CCCCO     24.0                    24.1
COC(=O)CCCN(C)C  COC(O)=CCCN(C)C  22.4                    22.3